# Bond lengths and angles (computed, gas phase, atoms numbered as in the SMILES, hydrogens last)

## CN[C@H]1[C@H](CCCO)[C@@H]1SC

bond: length (Å)
- C1-N2: 1.458
- N2-C3: 1.434
- C3-C4: 1.488
- C4-C5: 1.506
- C5-C6: 1.529
- C6-C7: 1.526
- C7-O8: 1.418
- C4-C9: 1.520
- C9-S10: 1.771
- S10-C11: 1.802
- C9-C3: 1.516

angle: value (degrees)
- C1-N2-C3: 112.9
- N2-C3-C4: 119.8
- N2-C3-C9: 123.7
- C4-C3-C9: 60.8
- C3-C4-C5: 120.5
- C3-C4-C9: 60.5
- C5-C4-C9: 124.0
- C4-C5-C6: 112.3
- C5-C6-C7: 115.5
- C6-C7-O8: 113.7
- C4-C9-S10: 119.9
- C4-C9-C3: 58.7
- S10-C9-C3: 120.4
- C9-S10-C11: 98.8

## CN[C@H]1[C@@H](CCCO)[C@@H]1SC

bond: length (Å)
- C1-N2: 1.455
- N2-C3: 1.431
- C3-C4: 1.502
- C4-C5: 1.508
- C5-C6: 1.526
- C6-C7: 1.513
- C7-O8: 1.423
- C4-C9: 1.508
- C9-S10: 1.767
- S10-C11: 1.802
- C9-C3: 1.508

angle: value (degrees)
- C1-N2-C3: 112.1
- N2-C3-C4: 118.7
- N2-C3-C9: 116.6
- C4-C3-C9: 60.1
- C3-C4-C5: 121.8
- C3-C4-C9: 60.2
- C5-C4-C9: 120.2
- C4-C5-C6: 112.8
- C5-C6-C7: 113.2
- C6-C7-O8: 107.5
- C4-C9-S10: 118.2
- C4-C9-C3: 59.7
- S10-C9-C3: 120.7
- C9-S10-C11: 99.4

## CN[C@H]1[C@H]2C[C@H](Cl)C[C@H](OCNc3nnns3)[C@@H]2O[C@H]1CN

bond: length (Å)
- C1-N2: 1.458
- N2-C3: 1.457
- C3-C4: 1.531
- C4-C5: 1.516
- C5-C6: 1.531
- C6-Cl7: 1.806
- C6-C8: 1.530
- C8-C9: 1.534
- C9-O10: 1.415
- O10-C11: 1.406
- C11-N12: 1.427
- N12-C13: 1.361
- C13:N14: 1.317
- N14:N15: 1.348
- N15:N16: 1.274
- N16:S17: 1.697
- C9-C18: 1.510
- C18-O19: 1.414
- O19-C20: 1.438
- C20-C21: 1.516
- C21-N22: 1.456
- C20-C3: 1.539
- C18-C4: 1.519
- S17:C13: 1.706

angle: value (degrees)
- C1-N2-C3: 112.6
- N2-C3-C4: 111.9
- N2-C3-C20: 113.2
- C4-C3-C20: 98.5
- C3-C4-C5: 122.6
- C3-C4-C18: 100.5
- C5-C4-C18: 108.8
- C4-C5-C6: 109.6
- C5-C6-Cl7: 109.8
- C5-C6-C8: 114.0
- Cl7-C6-C8: 110.2
- C6-C8-C9: 114.8
- C8-C9-O10: 113.2
- C8-C9-C18: 107.1